Computed conformers of C#CC[C@H](O)[C@@H](O)c1ccncc1 (isolated molecules, atoms numbered as in the SMILES, hydrogens last, ±0.004 eV):

| conformer | shape | energy above the lowest (eV) |
| --- | --- | --- |
| 1 | C2-C3-C4-O5 58°; C3-C4-O5-H18 -47°; C3-C4-C6-O7 177°; C4-C6-O7-H20 -40°; C4-C6-C8-C9 -83°; hydrogen bond O7-H···O5 2.15 Å | 0.000 |
| 2 | C2-C3-C4-O5 -57°; C3-C4-O5-H18 57°; C3-C4-C6-O7 177°; C4-C6-O7-H20 -45°; C4-C6-C8-C9 -81°; hydrogen bond O7-H···O5 2.15 Å | 0.019 |
| 3 | C2-C3-C4-O5 68°; C3-C4-O5-H18 -170°; C3-C4-C6-O7 177°; C4-C6-O7-H20 -171°; C4-C6-C8-C9 -81°; hydrogen bond O5-H···O7 2.17 Å | 0.045 |
| 4 | C2-C3-C4-O5 -175°; C3-C4-O5-H18 169°; C3-C4-C6-O7 64°; C4-C6-O7-H20 38°; C4-C6-C8-C9 -106°; hydrogen bond O7-H···O5 2.19 Å | 0.052 |
| 5 | C2-C3-C4-O5 62°; C3-C4-O5-H18 68°; C3-C4-C6-O7 179°; C4-C6-O7-H20 -47°; C4-C6-C8-C9 -85°; hydrogen bond O7-H···O5 2.16 Å | 0.090 |